## Conformers (calculated, isolated molecules, atoms numbered as in the SMILES, hydrogens last, from a machine-learned potential, ±0.1 kcal/mol)

### O=[N+]([O-])OCCl

{"conformer": "1", "shape": "O1-N2-O4-C5 -7°; N2-O4-C5-Cl6 -79°", "energy_above_the_lowest_kcal_per_mol": 0.00}
{"conformer": "2", "shape": "O1-N2-O4-C5 -180°; N2-O4-C5-Cl6 180°", "energy_above_the_lowest_kcal_per_mol": 2.73}

### O=[N+]([O-])OCOc1ccccc1

{"conformer": "1", "shape": "O1-N2-O4-C5 172°; N2-O4-C5-O6 -75°; O4-C5-O6-C7 -76°; C5-O6-C7-C8 15°", "energy_above_the_lowest_kcal_per_mol": 0.00}
{"conformer": "2", "shape": "O1-N2-O4-C5 11°; N2-O4-C5-O6 76°; O4-C5-O6-C7 -178°; C5-O6-C7-C8 -5°", "energy_above_the_lowest_kcal_per_mol": 2.29}
{"conformer": "3", "shape": "O1-N2-O4-C5 0°; N2-O4-C5-O6 -178°; O4-C5-O6-C7 -82°; C5-O6-C7-C8 -164°", "energy_above_the_lowest_kcal_per_mol": 2.55}
{"conformer": "4", "shape": "O1-N2-O4-C5 170°; N2-O4-C5-O6 -77°; O4-C5-O6-C7 152°; C5-O6-C7-C8 -59°", "energy_above_the_lowest_kcal_per_mol": 3.03}

### O=[N+]([O-])OCc1ccc(C(F)(F)F)cc1

{"conformer": "1", "shape": "O1-N2-O4-C5 -7°; N2-O4-C5-C6 -74°; O4-C5-C6-C7 121°; C8-C9-C10-F11 -84°", "energy_above_the_lowest_kcal_per_mol": 0.00}
{"conformer": "2", "shape": "O1-N2-O4-C5 0°; N2-O4-C5-C6 -179°; O4-C5-C6-C7 -95°; C8-C9-C10-F11 -116°", "energy_above_the_lowest_kcal_per_mol": 0.62}
{"conformer": "3", "shape": "O1-N2-O4-C5 0°; N2-O4-C5-C6 180°; O4-C5-C6-C7 -90°; C8-C9-C10-F11 -150°", "energy_above_the_lowest_kcal_per_mol": 0.63}

### O=[N+]([O-])OCc1ccc(Cl)cc1

{"conformer": "1", "shape": "O1-N2-O4-C5 8°; N2-O4-C5-C6 75°; O4-C5-C6-C7 62°", "energy_above_the_lowest_kcal_per_mol": 0.00}
{"conformer": "2", "shape": "O1-N2-O4-C5 0°; N2-O4-C5-C6 -180°; O4-C5-C6-C7 -90°", "energy_above_the_lowest_kcal_per_mol": 0.53}

### O=[N+]([O-])OCc1ccc(F)cc1

{"conformer": "1", "shape": "O1-N2-O4-C5 -9°; N2-O4-C5-C6 -75°; O4-C5-C6-C7 -66°", "energy_above_the_lowest_kcal_per_mol": 0.00}
{"conformer": "2", "shape": "O1-N2-O4-C5 180°; N2-O4-C5-C6 180°; O4-C5-C6-C7 -89°", "energy_above_the_lowest_kcal_per_mol": 0.49}

### O=[N+]([O-])OCc1ccc([N+](=O)[O-])cc1

{"conformer": "1", "shape": "O1-N2-O4-C5 -6°; N2-O4-C5-C6 -73°; O4-C5-C6-C7 127°; C8-C9-N10-O11 -180°", "energy_above_the_lowest_kcal_per_mol": 0.00}
{"conformer": "2", "shape": "O1-N2-O4-C5 -7°; N2-O4-C5-C6 -72°; O4-C5-C6-C7 -40°; C8-C9-N10-O11 -177°", "energy_above_the_lowest_kcal_per_mol": 0.05}
{"conformer": "3", "shape": "O1-N2-O4-C5 -180°; N2-O4-C5-C6 -180°; O4-C5-C6-C7 -91°; C8-C9-N10-O11 0°", "energy_above_the_lowest_kcal_per_mol": 0.75}